Conformers (computed, isolated molecules, atoms numbered as in the SMILES, hydrogens last, ±0.1 kcal/mol)

**COCCC(=O)O[C@@H](C)Cc1ccccc1**

{"conformer": "1", "shape": "C1-O2-C3-C4 176°; O2-C3-C4-C5 -59°; C3-C4-C5-O6 119°; C4-C5-O7-C8 175°; C5-O7-C8-C9 80°", "delta_e_kcal_per_mol": 0.00}
{"conformer": "2", "shape": "C1-O2-C3-C4 -174°; O2-C3-C4-C5 69°; C3-C4-C5-O6 43°; C4-C5-O7-C8 -178°; C5-O7-C8-C9 85°", "delta_e_kcal_per_mol": 0.68}
{"conformer": "3", "shape": "C1-O2-C3-C4 -180°; O2-C3-C4-C5 -174°; C3-C4-C5-O6 112°; C4-C5-O7-C8 170°; C5-O7-C8-C9 114°", "delta_e_kcal_per_mol": 0.75}
{"conformer": "4", "shape": "C1-O2-C3-C4 -180°; O2-C3-C4-C5 179°; C3-C4-C5-O6 -3°; C4-C5-O7-C8 177°; C5-O7-C8-C9 159°", "delta_e_kcal_per_mol": 1.05}
{"conformer": "5", "shape": "C1-O2-C3-C4 -180°; O2-C3-C4-C5 -177°; C3-C4-C5-O6 112°; C4-C5-O7-C8 178°; C5-O7-C8-C9 157°", "delta_e_kcal_per_mol": 1.25}

**CN(C[P@@](C)c1n[nH]cc1C(=O)O[C@@H]1CCCN1)[C@@H]1NCCO1**

{"conformer": "1", "shape": "C1-N2-C3-P4 -123°; N2-C3-P4-C5 70°; C3-P4-C6-N7 12°; C9-C10-C11-O12 -178°; C10-C11-O13-C14 -179°", "delta_e_kcal_per_mol": 0.00}
{"conformer": "2", "shape": "C1-N2-C3-P4 -95°; N2-C3-P4-C5 -51°; C3-P4-C6-N7 -110°; C9-C10-C11-O12 -9°; C10-C11-O13-C14 176°", "delta_e_kcal_per_mol": 0.49}
{"conformer": "3", "shape": "C1-N2-C3-P4 -163°; N2-C3-P4-C5 -92°; C3-P4-C6-N7 -121°; C9-C10-C11-O12 -175°; C10-C11-O13-C14 -180°", "delta_e_kcal_per_mol": 1.62}
{"conformer": "4", "shape": "C1-N2-C3-P4 -80°; N2-C3-P4-C5 -18°; C3-P4-C6-N7 13°; C9-C10-C11-O12 -10°; C10-C11-O13-C14 -175°", "delta_e_kcal_per_mol": 2.08}
{"conformer": "5", "shape": "C1-N2-C3-P4 -76°; N2-C3-P4-C5 165°; C3-P4-C6-N7 -5°; C9-C10-C11-O12 6°; C10-C11-O13-C14 -174°", "delta_e_kcal_per_mol": 2.09}

**CN(C[P@@](C)c1n[nH]cc1C(=O)O[C@@H]1CCCN1)[C@H]1NCCO1**

{"conformer": "1", "shape": "C1-N2-C3-P4 -79°; N2-C3-P4-C5 173°; C3-P4-C6-N7 6°; C9-C10-C11-O12 -172°; C10-C11-O13-C14 -178°; hydrogen bond N20-H···N7 2.17 Å", "delta_e_kcal_per_mol": 0.00}
{"conformer": "2", "shape": "C1-N2-C3-P4 -66°; N2-C3-P4-C5 167°; C3-P4-C6-N7 -65°; C9-C10-C11-O12 20°; C10-C11-O13-C14 -165°; hydrogen bond N18-H···O23 2.24 Å", "delta_e_kcal_per_mol": 0.68}
{"conformer": "3", "shape": "C1-N2-C3-P4 79°; N2-C3-P4-C5 84°; C3-P4-C6-N7 -108°; C9-C10-C11-O12 176°; C10-C11-O13-C14 -179°", "delta_e_kcal_per_mol": 1.92}
{"conformer": "4", "shape": "C1-N2-C3-P4 83°; N2-C3-P4-C5 82°; C3-P4-C6-N7 -109°; C9-C10-C11-O12 176°; C10-C11-O13-C14 -180°", "delta_e_kcal_per_mol": 2.21}
{"conformer": "5", "shape": "C1-N2-C3-P4 87°; N2-C3-P4-C5 79°; C3-P4-C6-N7 126°; C9-C10-C11-O12 28°; C10-C11-O13-C14 180°; hydrogen bond N18-H···N20 2.19 Å", "delta_e_kcal_per_mol": 2.57}

**CN(C[P@@](C)c1n[nH]cc1C(=O)O[C@H]1CCCN1)[C@@H]1NCCO1**

{"conformer": "1", "shape": "C1-N2-C3-P4 -82°; N2-C3-P4-C5 -178°; C3-P4-C6-N7 131°; C9-C10-C11-O12 165°; C10-C11-O13-C14 178°", "delta_e_kcal_per_mol": 0.00}
{"conformer": "2", "shape": "C1-N2-C3-P4 81°; N2-C3-P4-C5 73°; C3-P4-C6-N7 3°; C9-C10-C11-O12 9°; C10-C11-O13-C14 -175°", "delta_e_kcal_per_mol": 0.75}
{"conformer": "3", "shape": "C1-N2-C3-P4 67°; N2-C3-P4-C5 153°; C3-P4-C6-N7 12°; C9-C10-C11-O12 -176°; C10-C11-O13-C14 179°", "delta_e_kcal_per_mol": 2.21}
{"conformer": "4", "shape": "C1-N2-C3-P4 -120°; N2-C3-P4-C5 66°; C3-P4-C6-N7 -112°; C9-C10-C11-O12 175°; C10-C11-O13-C14 179°", "delta_e_kcal_per_mol": 2.53}
{"conformer": "5", "shape": "C1-N2-C3-P4 77°; N2-C3-P4-C5 82°; C3-P4-C6-N7 -110°; C9-C10-C11-O12 178°; C10-C11-O13-C14 179°", "delta_e_kcal_per_mol": 2.73}

**CP(C)/C=C/[C@@H]1C[C@@H]1c1cccs1**

{"conformer": "1", "shape": "C1-P2-C4-C5 -132°; C4-C5-C6-C7 -147°; C7-C8-C9-C10 25°", "delta_e_kcal_per_mol": 0.00}
{"conformer": "2", "shape": "C1-P2-C4-C5 15°; C4-C5-C6-C7 -152°; C7-C8-C9-C10 30°", "delta_e_kcal_per_mol": 0.10}
{"conformer": "3", "shape": "C1-P2-C4-C5 -119°; C4-C5-C6-C7 1°; C7-C8-C9-C10 29°", "delta_e_kcal_per_mol": 0.16}
{"conformer": "4", "shape": "C1-P2-C4-C5 -129°; C4-C5-C6-C7 -147°; C7-C8-C9-C10 -144°", "delta_e_kcal_per_mol": 0.49}
{"conformer": "5", "shape": "C1-P2-C4-C5 125°; C4-C5-C6-C7 -149°; C7-C8-C9-C10 -140°", "delta_e_kcal_per_mol": 0.51}

**CP(C)/C=C/[C@@H]1C[C@H]1c1cccs1**

{"conformer": "1", "shape": "C1-P2-C4-C5 129°; C4-C5-C6-C7 -146°; C7-C8-C9-C10 108°", "delta_e_kcal_per_mol": 0.00}
{"conformer": "2", "shape": "C1-P2-C4-C5 132°; C4-C5-C6-C7 24°; C7-C8-C9-C10 -13°", "delta_e_kcal_per_mol": 1.04}
{"conformer": "3", "shape": "C1-P2-C4-C5 132°; C4-C5-C6-C7 92°; C7-C8-C9-C10 -15°", "delta_e_kcal_per_mol": 1.33}
{"conformer": "4", "shape": "C1-P2-C4-C5 -135°; C4-C5-C6-C7 72°; C7-C8-C9-C10 -33°", "delta_e_kcal_per_mol": 1.33}
{"conformer": "5", "shape": "C1-P2-C4-C5 -131°; C4-C5-C6-C7 89°; C7-C8-C9-C10 113°", "delta_e_kcal_per_mol": 1.39}